Tautomeric equilibria (calculated, gas phase, 298.15 K, ±0.018 eV)

tautomer A: tautomer B; ΔH (A to B) (eV); ΔG (A to B) (eV)
N#CCOC(=O)C(O)F: N#CCOC(O)C(=O)F; 0.208; 0.204
N#CCOC(=O)C(O)F: N#CCOC(O)=C(O)F; 1.369; 1.341
N#CCOC(=O)C(O)O: N#CCOC(O)=C(O)O; 1.179; 1.188
N#CCOC(=O)C(O)O: N#CCOC(O)C(=O)O; -0.113; -0.096